## Geometry (calculated, isolated molecules, Å, at the energy minimum)

24
C7H16S
H 1.13 -1.50 1.27
S -3.45 -0.04 0.11
H -0.28 -0.13 2.32
H -0.07 1.59 1.96
H -0.00 -0.76 -2.24
H -1.69 0.91 2.07
H -1.65 -1.08 -1.05
C 0.70 -0.03 -1.83
H 2.11 -1.68 -0.18
C -1.75 -0.65 -0.06
H 1.50 1.98 -0.10
C 0.72 -0.04 -0.30
C 1.11 -1.44 0.18
H 1.95 0.91 1.23
C -0.67 0.71 1.73
H -3.40 0.82 -0.91
H 2.73 0.74 -0.34
C -0.67 0.39 0.24
H -1.69 -1.47 0.66
H 0.42 0.96 -2.21
H 0.43 -2.20 -0.19
H 1.69 -0.27 -2.22
C 1.78 0.96 0.15
H -0.94 1.30 -0.30

Structure: C[C@H](CS)C(C)(C)C